**Reaction enthalpies from bond strengths (calculated, isolated molecules, 298.15 K, bond dissociation enthalpies in kJ/mol, ±2 kJ/mol)**

CC(=O)OCCF + hydrogen sulfide, S → FCS + methyl acetate, COC(C)=O; broken C-C in CC(=O)OCCF 380, S-H in hydrogen sulfide, S 380; formed C-S in FCS 317, C-H in methyl acetate, COC(C)=O 416; ΔH 760 - 733 = 27 kJ/mol

CC(C)(C)CCC#N + hydrogen fluoride, F → CC(C)(C)F + CCC#N; broken C-C in CC(C)(C)CCC#N 366, F-H in hydrogen fluoride, F 570; formed C-F in CC(C)(C)F 489, C-H in CCC#N 430; ΔH 936 - 919 = 17 kJ/mol